## Isomers, calculated (gas phase, 298.15 K)

### C9H13NOS (±2 kJ/mol)

isomer	ΔH relative to the lowest isomer listed (kJ/mol)
COCCSCc1ccncc1	0.0
N#CCCSC(=O)CC1CCC1	3.5
CN(/C=C/c1cccs1)CCO	34.1
C=C[C@@H](N/C=C\C#CC)[S@](C)=O	256.7

### C13H24N4O (±1.2 kJ/mol)

isomer	ΔH relative to the lowest isomer listed (kJ/mol)
CN[C@@]12CC[C@@H]1O[C@@H](/N=N/C1CCCCC1)NC2	0.0
CN[C@@]12CC[C@@H]1O[C@H](/N=N/C1CCCCC1)NC2	16.1

### C9H17N3O (±2 kJ/mol)

isomer	ΔH relative to the lowest isomer listed (kJ/mol)
NC(=O)[C@@H]1CN[C@H]2NCCCC[C@H]21	0.0
O/N=C/CN[C@@]12CCNC[C@@H]1CC2	302.5

### C4H7F2NO2S (±0.8 kJ/mol)

isomer	ΔH relative to the lowest isomer listed (kJ/mol)
CS(=O)(=O)[C@@H]1C[N@@]1C(F)F	0.0
CS(=O)(=O)[C@@H]1C[N@]1C(F)F	12.1

### C9H9NO2 (±2 kJ/mol)

isomer	ΔH relative to the lowest isomer listed (kJ/mol)
CC(=O)c1ccc(C(N)=O)cc1	0.0
CC(=O)Nc1ccccc1C=O	15.8
CC(=O)c1ccccc1C(N)=O	16.5
CC(=O)c1cncc(C(C)=O)c1	76.9
C=Cc1cncc(OC(C)=O)c1	117.1
NC(=O)c1ccc([C@@H]2CO2)cc1	124.1
COc1cccc(CO)c1C#N	146.8
COc1cccc(C#N)c1OC	194.2
CC#Cc1cc(CC(C)=O)on1	355.3
C=Cc1ccc(C)c([N+](=O)[O-])c1	365.6
O=[N+]([O-])c1cccc(C2CC2)c1	396.4
O=[N+]([O-])c1ccccc1C1CC1	410.5

### C8H10N2O (±2 kJ/mol)

isomer	ΔH relative to the lowest isomer listed (kJ/mol)
CC(=O)Nc1ccc(N)cc1	0.0
C=Cc1ccc(NC(C)=O)[nH]1	62.1
c1cnc2c(c1)OCCCN2	101.2
CC#CCC(=O)NCCC#N	182.7

### C10H16NO4P (±1.1 kJ/mol)

isomer	ΔH relative to the lowest isomer listed (kJ/mol)
C#C[C@@]1(P(C)C)O[C@@](O)(CN)C[C@@H]1C(=O)O	0.0
C#C[C@@]1(P(C)C)O[C@](O)(CN)C[C@H]1C(=O)O	2.4
C#C[C@@]1(P(C)C)O[C@](O)(CN)C[C@@H]1C(=O)O	3.5
C#C[C@@]1(P(C)C)O[C@@](O)(CN)C[C@H]1C(=O)O	7.0

### C2H8N2O (±1 kJ/mol)

isomer	ΔH relative to the lowest isomer listed (kJ/mol)
CC(N)(N)O	0.0
NC[C@@H](N)O	40.0
NC(N)CO	54.1
NCOCN	79.9
NCNCO	79.9